## Conformers (computed, gas phase, atoms numbered as in the SMILES, hydrogens last, from a machine-learned potential, ±0.004 eV)

### CC(C)[C@@H]1C(=O)NC(=O)[C@@H]1C(=O)O

{"conformer": "1", "shape": "C1-C2-C4-C5 57°; C8-C10-C11-O12 -163°; C10-C11-O13-H24 -4°; hydrogen bond O13-H···O9 1.78 Å", "relative_energy_ev": 0.000}
{"conformer": "2", "shape": "C1-C2-C4-C5 172°; C8-C10-C11-O12 -71°; C10-C11-O13-H24 -176°", "relative_energy_ev": 0.070}
{"conformer": "3", "shape": "C1-C2-C4-C5 46°; C8-C10-C11-O12 -30°; C10-C11-O13-H24 178°", "relative_energy_ev": 0.097}
{"conformer": "4", "shape": "C1-C2-C4-C5 78°; C8-C10-C11-O12 -169°; C10-C11-O13-H24 -2°; hydrogen bond O13-H···O9 1.77 Å", "relative_energy_ev": 0.120}
{"conformer": "5", "shape": "C1-C2-C4-C5 43°; C8-C10-C11-O12 -27°; C10-C11-O13-H24 180°", "relative_energy_ev": 0.139}

### CC(C)[C@@H]1C(=O)NC(=O)[C@H]1C(C)(C)C

{"conformer": "1", "shape": "C1-C2-C4-C5 60°; C8-C10-C11-C12 177°", "relative_energy_ev": 0.000}
{"conformer": "2", "shape": "C1-C2-C4-C5 51°; C8-C10-C11-C12 -65°", "relative_energy_ev": 0.006}
{"conformer": "3", "shape": "C1-C2-C4-C5 -176°; C8-C10-C11-C12 179°", "relative_energy_ev": 0.051}

### CC(C)[C@H]1C(=O)NC(=O)[C@H]1C(C)C

{"conformer": "1", "shape": "C1-C2-C4-C5 74°; C8-C10-C11-C12 -176°", "relative_energy_ev": 0.000}
{"conformer": "2", "shape": "C1-C2-C4-C5 81°; C8-C10-C11-C12 -78°", "relative_energy_ev": 0.084}
{"conformer": "3", "shape": "C1-C2-C4-C5 -46°; C8-C10-C11-C12 57°", "relative_energy_ev": 0.087}
{"conformer": "4", "shape": "C1-C2-C4-C5 168°; C8-C10-C11-C12 66°", "relative_energy_ev": 0.152}
{"conformer": "5", "shape": "C1-C2-C4-C5 -50°; C8-C10-C11-C12 -165°", "relative_energy_ev": 0.193}

### CC(C)[C@@H]1C(=O)NC(=O)[C@@H]1C1CCC1

{"conformer": "1", "shape": "C1-C2-C4-C5 -76°; C8-C10-C11-C12 67°", "relative_energy_ev": 0.000}
{"conformer": "2", "shape": "C1-C2-C4-C5 -79°; C8-C10-C11-C12 170°", "relative_energy_ev": 0.082}
{"conformer": "3", "shape": "C1-C2-C4-C5 45°; C8-C10-C11-C12 72°", "relative_energy_ev": 0.108}
{"conformer": "4", "shape": "C1-C2-C4-C5 -54°; C8-C10-C11-C12 -52°", "relative_energy_ev": 0.111}
{"conformer": "5", "shape": "C1-C2-C4-C5 58°; C8-C10-C11-C12 66°", "relative_energy_ev": 0.117}

### CC(C)[C@@H]1C(=O)NC(=O)[C@H]1C1CCC1

{"conformer": "1", "shape": "C1-C2-C4-C5 -175°; C8-C10-C11-C12 -67°", "relative_energy_ev": 0.000}
{"conformer": "2", "shape": "C1-C2-C4-C5 -176°; C8-C10-C11-C12 -59°", "relative_energy_ev": 0.007}
{"conformer": "3", "shape": "C1-C2-C4-C5 52°; C8-C10-C11-C12 -68°", "relative_energy_ev": 0.022}
{"conformer": "4", "shape": "C1-C2-C4-C5 51°; C8-C10-C11-C12 49°", "relative_energy_ev": 0.029}

### CC(C)[C@@H]1C(=O)NC(=O)[C@@H]1C=O

{"conformer": "1", "shape": "C1-C2-C4-C5 56°; C8-C10-C11-O12 -170°", "relative_energy_ev": 0.000}
{"conformer": "2", "shape": "C1-C2-C4-C5 -68°; C8-C10-C11-O12 -83°", "relative_energy_ev": 0.040}
{"conformer": "3", "shape": "C1-C2-C4-C5 179°; C8-C10-C11-O12 126°", "relative_energy_ev": 0.074}
{"conformer": "4", "shape": "C1-C2-C4-C5 70°; C8-C10-C11-O12 166°", "relative_energy_ev": 0.100}
{"conformer": "5", "shape": "C1-C2-C4-C5 43°; C8-C10-C11-O12 -16°", "relative_energy_ev": 0.139}